Proton affinities (computed, isolated molecules, 298.15 K, machine-learned potential, ±0.02 eV)

**CC(=O)SCC1CCC1**

| ion formed | atom | proton affinity (eV) |
| --- | --- | --- |
| CC(=[OH+])SCC1CCC1 | O | 8.775 |
| CC(=O)[SH+]CC1CCC1 | S | 8.331 |

**CC(=O)SCCC#N**

| ion formed | atom | proton affinity (eV) |
| --- | --- | --- |
| CC(=[OH+])SCCC#N | O | 8.499 |
| CC(=O)SCCC#[NH+] | N | 8.311 |
| CC(=O)[SH+]CCC#N | S | 8.039 |

**CC(=O)SCCF**

| ion formed | atom | proton affinity (eV) |
| --- | --- | --- |
| CC(=[OH+])SCCF | O | 8.719 |
| CC(=O)[SH+]CCF | S | 8.119 |